Reaction thermochemistry (computed, gas phase, 298.15 K, machine-learned potential, ±3 kJ/mol)

reaction	type	reaction enthalpy (kJ/mol)	ΔG (kJ/mol)
Nc1nc(F)cs1 + ClCl (chlorine) = Nc1nc(F)c(Cl)s1 + Cl (hydrogen chloride)	chlorination of the aromatic ring	-95	-94
Nc1nc(F)cs1 + O[N+](=O)[O-] (nitric acid) = Nc1nc(F)c([N+](=O)[O-])s1 + O (water)	nitration of the aromatic ring with nitric acid	-97	-92
Nc1nc(O)cs1 + O[N+](=O)[O-] (nitric acid) = Nc1nc(O)c([N+](=O)[O-])s1 + O (water)	nitration of the aromatic ring with nitric acid	-136	-128
Nc1nc(O)cs1 + ClCl (chlorine) = Nc1nc(O)c(Cl)s1 + Cl (hydrogen chloride)	chlorination of the aromatic ring	-98	-97
Nc1nc(S)cs1 + ClCl (chlorine) = Nc1nc(S)c(Cl)s1 + Cl (hydrogen chloride)	chlorination of the aromatic ring	-105	-100
Nc1nc(S)cs1 + O[N+](=O)[O-] (nitric acid) = Nc1nc(S)c([N+](=O)[O-])s1 + O (water)	nitration of the aromatic ring with nitric acid	-121	-110
Nc1nccs1 + O[N+](=O)[O-] (nitric acid) = Nc1nc([N+](=O)[O-])cs1 + O (water)	nitration of the aromatic ring with nitric acid	-114	-109
Nc1nccs1 + ClCl (chlorine) = Nc1ncc(Cl)s1 + Cl (hydrogen chloride)	chlorination of the aromatic ring	-102	-100
O=C(O)c1csc(Cl)n1 + ClCl (chlorine) = O=C(O)c1nc(Cl)sc1Cl + Cl (hydrogen chloride)	chlorination of the aromatic ring	-91	-89
O=C(O)c1csc(Cl)n1 + CN (methylamine) = CNC(=O)c1csc(Cl)n1 + O (water)	condensation of the acid with methylamine	-46	-45
O=C(O)c1csc(O)n1 + O[N+](=O)[O-] (nitric acid) = O=C(O)c1nc(O)sc1[N+](=O)[O-] + O (water)	nitration of the aromatic ring with nitric acid	-72	-67
O=C(O)c1csc(O)n1 + C (methane) = Cc1csc(O)n1 + O=CO (formic acid)	exchange of groups with methane	28	18
O=C(O)c1csc(S)n1 + O[N+](=O)[O-] (nitric acid) = O=C(O)c1nc(S)sc1[N+](=O)[O-] + O (water)	nitration of the aromatic ring with nitric acid	-67	-62
O=C(O)c1csc(S)n1 + C (methane) = Cc1csc(S)n1 + O=CO (formic acid)	exchange of groups with methane	28	18
O=C(O)c1csc([N+](=O)[O-])n1 + ClCl (chlorine) = O=C(O)c1nc([N+](=O)[O-])sc1Cl + Cl (hydrogen chloride)	chlorination of the aromatic ring	-90	-88
O=C(O)c1csc([N+](=O)[O-])n1 + CN (methylamine) = CNC(=O)c1csc([N+](=O)[O-])n1 + O (water)	condensation of the acid with methylamine	-51	-49